**Car cut from magnesium oxide, Mg24O24, heated, 1.5 ps at each temperature, computed**

| temperature (K) | bonds left from before heating | pieces | outcome |
| --- | --- | --- | --- |
| 300 | 100% | 1 | bends but holds |
| 700 | 100% | 1 | bends but holds |
| 1100 | 90% | 1 | bends but holds |
| 1600 | 91% | 1 | bends but holds |
| 2200 | 80% | 1 | rearranges |

* * *

**Windmill cut from silver, Ag36**

Root-mean-square spreads of the atoms along three axes (Å): as cut 4.9 × 3.9 × 1.1, relaxed 2.7 × 2.5 × 1.7

Energy released: 18.3 eV, error not measured